Calculated conformers (gas phase, atoms numbered as in the SMILES, hydrogens last, ±0.1 kcal/mol)

C#C[C@H]1CCC[C@@H](C=O)O1:

{"conformer": "1", "shape": "C6-C7-C8-O9 -48°; C2 on C3 equatorial; C8 on C7 equatorial", "energy_above_the_lowest_kcal_per_mol": 0.00}
{"conformer": "2", "shape": "C6-C7-C8-O9 120°; C2 on C3 equatorial; C8 on C7 equatorial", "energy_above_the_lowest_kcal_per_mol": 2.73}
{"conformer": "3", "shape": "C6-C7-C8-O9 -35°", "energy_above_the_lowest_kcal_per_mol": 4.70}
{"conformer": "4", "shape": "C6-C7-C8-O9 -37°", "energy_above_the_lowest_kcal_per_mol": 5.14}
{"conformer": "5", "shape": "C6-C7-C8-O9 -21°", "energy_above_the_lowest_kcal_per_mol": 5.44}

C#C[C@H]1CCC[C@H](Cc2ccccc2)O1:

{"conformer": "1", "shape": "C6-C7-C8-C9 65°; C7-C8-C9-C10 73°; C2 on C3 axial; C8 on C7 equatorial", "energy_above_the_lowest_kcal_per_mol": 0.00}
{"conformer": "2", "shape": "C6-C7-C8-C9 -56°; C7-C8-C9-C10 -77°; C2 on C3 axial; C8 on C7 equatorial", "energy_above_the_lowest_kcal_per_mol": 0.47}
{"conformer": "3", "shape": "C6-C7-C8-C9 172°; C7-C8-C9-C10 82°; C2 on C3 axial; C8 on C7 equatorial", "energy_above_the_lowest_kcal_per_mol": 0.53}
{"conformer": "4", "shape": "C6-C7-C8-C9 172°; C7-C8-C9-C10 -95°; C2 on C3 equatorial; C8 on C7 axial", "energy_above_the_lowest_kcal_per_mol": 3.97}

C#C[C@H]1CCC[C@H](Cl)O1:

{"conformer": "1", "shape": "C2 on C3 equatorial; Cl8 on C7 axial", "energy_above_the_lowest_kcal_per_mol": 0.00}
{"conformer": "2", "shape": "C2 on C3 axial; Cl8 on C7 equatorial", "energy_above_the_lowest_kcal_per_mol": 2.35}
{"conformer": "3", "shape": "differs in other angles", "energy_above_the_lowest_kcal_per_mol": 4.54}
{"conformer": "4", "shape": "differs in other angles", "energy_above_the_lowest_kcal_per_mol": 7.67}